Isomers, calculated (isolated molecules, 298.15 K)

**C9H12N2O (±0.5 kcal/mol)**

{"isomer": "CNC(=O)NCc1ccccc1", "relative_enthalpy_kcal_per_mol": 1.2}
{"isomer": "NCCc1cccc(C(N)=O)c1", "relative_enthalpy_kcal_per_mol": 0.0}

**C5H10N2O2 (±0.19 kcal/mol)**

{"isomer": "C/N=C(/CCO)C(N)=O", "relative_enthalpy_kcal_per_mol": 4.4}
{"isomer": "C/N=C(\\CCO)C(N)=O", "relative_enthalpy_kcal_per_mol": 0.0}

**C7H11NO (±0.4 kcal/mol)**

{"isomer": "C#C[C@H]1C[C@H](CN)CO1", "relative_enthalpy_kcal_per_mol": 42.3}
{"isomer": "CC[C@H]1CO[C@H](C#N)C1", "relative_enthalpy_kcal_per_mol": 3.8}
{"isomer": "CC[C@H]1C[C@H](C#N)CO1", "relative_enthalpy_kcal_per_mol": 0.0}

**C8H7N5O3 (±0.3 kcal/mol)**

{"isomer": "OCc1c(O)c(/C=N\\O)nc2nnncc12", "relative_enthalpy_kcal_per_mol": 5.0}
{"isomer": "OCc1c(O)c(/C=N/O)nc2nnncc12", "relative_enthalpy_kcal_per_mol": 0.0}

**C7H13NO (±0.19 kcal/mol)**

{"isomer": "N[C@@H]1CC[C@H](C=O)CC1", "relative_enthalpy_kcal_per_mol": 0.5}
{"isomer": "N[C@@H]1CC[C@@H](C=O)CC1", "relative_enthalpy_kcal_per_mol": 0.0}

**C7H9NO3 (±0.2 kcal/mol)**

{"isomer": "N#C[C@H](O)/C=C/C(=O)CCO", "relative_enthalpy_kcal_per_mol": 0.5}
{"isomer": "N#C[C@H](O)/C=C\\C(=O)CCO", "relative_enthalpy_kcal_per_mol": 0.0}

**C10H15N3O (±0.2 kcal/mol)**

{"isomer": "CC(C)(C)Cc1ncc(/C=N\\O)cn1", "relative_enthalpy_kcal_per_mol": 1.3}
{"isomer": "CC(C)(C)Cc1ncc(/C=N/O)cn1", "relative_enthalpy_kcal_per_mol": 0.0}

**C10H18OSi (±0.5 kcal/mol)**

{"isomer": "C=C[C@H]([SiH3])OC/C=C/C1CCC1", "relative_enthalpy_kcal_per_mol": 61.4}
{"isomer": "C=C[C@H](CC(C)=O)C[C@H]([SiH3])C=C", "relative_enthalpy_kcal_per_mol": 28.1}
{"isomer": "C=C/C=C/OCC(=C)[Si](C)(C)C", "relative_enthalpy_kcal_per_mol": 16.0}
{"isomer": "C=CC(=C)CO/C=C/[Si](C)(C)C", "relative_enthalpy_kcal_per_mol": 13.7}
{"isomer": "CC(=O)CCC=C=C[Si](C)(C)C", "relative_enthalpy_kcal_per_mol": 0.0}